Bonds broken and formed (calculated, isolated molecules, 298.15 K, bond dissociation enthalpies in kJ/mol, from a machine-learned potential, ±3 kJ/mol)

CCc1cccc2ccc(C=O)cc12 + BrBr (bromine) -> Br (hydrogen bromide) + O=Cc1ccc2cccc(CCBr)c2c1: ΔH -45.4 kJ/mol
  broken: H-C in CCc1cccc2ccc(C=O)cc12 423.9, Br-Br in BrBr (bromine) 192.5
  formed: H-Br in Br (hydrogen bromide) 364.7, C-Br in O=Cc1ccc2cccc(CCBr)c2c1 297.1